Conformers (computed, gas phase, atoms numbered as in the SMILES, hydrogens last, machine-learned potential, ±0.4 kJ/mol)

C#C[C@@H]1C[C@@]2(Cl)CCCC[C@H]12

| conformer | shape | ΔE (kJ/mol) |
| --- | --- | --- |
| 1 | C4 on C5 equatorial; Cl6 on C5 axial; C3 on C11 equatorial | 0.00 |
| 2 | differs in other angles | 15.72 |

C#C[C@@H]1C[C@]2(Cl)CCCC[C@@H]12

| conformer | shape | ΔE (kJ/mol) |
| --- | --- | --- |
| 1 | C4 on C5 equatorial; Cl6 on C5 axial; C3 on C11 equatorial | 0.00 |
| 2 | differs in other angles | 17.60 |

C#C[C@@H]1C[C@@]2(F)CCN[C@@]2(B(O)O)C[C@@H]1N(C)C

| conformer | shape | ΔE (kJ/mol) |
| --- | --- | --- |
| 1 | N9-C10-B11-O12 36°; C10-B11-O12-H28 176°; C10-B11-O13-H29 6°; C14-C15-N16-C17 -169°; C2 on C3 axial; F6 on C5 axial; C7 on C5 equatorial; N9 on C10 axial; B11 on C10 equatorial; N16 on C15 equatorial | 0.00 |
| 2 | N9-C10-B11-O12 -151°; C10-B11-O12-H28 13°; C10-B11-O13-H29 176°; C14-C15-N16-C17 -61° | 10.69 |
| 3 | N9-C10-B11-O12 28°; C10-B11-O12-H28 -5°; C10-B11-O13-H29 9°; C14-C15-N16-C17 67°; C2 on C3 axial; F6 on C5 axial; C7 on C5 equatorial; N9 on C10 axial; B11 on C10 equatorial; N16 on C15 equatorial | 19.82 |
| 4 | N9-C10-B11-O12 151°; C10-B11-O12-H28 179°; C10-B11-O13-H29 180°; C14-C15-N16-C17 -60°; C2 on C3 axial; F6 on C5 axial; C7 on C5 equatorial; N9 on C10 axial; B11 on C10 equatorial; N16 on C15 equatorial | 28.46 |

C#C[C@@H]1C[C@@]2(F)CCN[C@]2(B(O)O)C[C@@H]1N(C)C

| conformer | shape | ΔE (kJ/mol) |
| --- | --- | --- |
| 1 | N9-C10-B11-O12 -25°; C10-B11-O12-H28 5°; C10-B11-O13-H29 178°; C14-C15-N16-C17 -178°; C2 on C3 axial; F6 on C5 axial; C7 on C5 equatorial; N9 on C10 equatorial; B11 on C10 axial; N16 on C15 equatorial; hydrogen bond O12-H···N9 2.04 Å | 0.00 |
| 2 | N9-C10-B11-O12 156°; C10-B11-O12-H28 179°; C10-B11-O13-H29 4°; C14-C15-N16-C17 172°; C2 on C3 axial; F6 on C5 axial; C7 on C5 equatorial; N9 on C10 equatorial; B11 on C10 axial; N16 on C15 equatorial; hydrogen bond O13-H···N9 2.04 Å | 1.07 |